Reaction thermochemistry (computed, gas phase, 298.15 K, machine-learned potential, ±0.6 kcal/mol)

reaction: type | reaction enthalpy (kcal/mol) | Gibbs energy of reaction (kcal/mol)
NCc1cccnc1Cl + C → CN + Cc1cccnc1Cl: exchange of groups with methane | 3.8 | 1.6
NCc1cccnc1Cl + O[N+](=O)[O-] → NCc1ccc([N+](=O)[O-])nc1Cl + O: nitration of the aromatic ring with nitric acid | -27.8 | -26.7
O=CN1CCC(S)OC1 + OO → O=C(O)N1CCC(S)OC1 + O: oxidation of the C(=O)-H group with hydrogen peroxide | -80.9 | -79.5
O=CN1CCC(S)OC1 + ClCl → O=CN1CCC(S)(Cl)OC1 + Cl: chlorination of a saturated carbon | -30.2 | -29.3